Computed vibrations of N=C(CO)CC1CCC1, C7H13NO (gas phase, harmonic)

Vibrational wavenumbers, cm⁻¹: 38, 76, 115, 120, 172, 278, 322, 371, 413, 434, 500, 629, 673, 765, 788, 795, 893, 907, 933, 941, 973, 986, 1028, 1037, 1072, 1130, 1137, 1152, 1205, 1223, 1253, 1261, 1267, 1269, 1280, 1288, 1306, 1336, 1384, 1433, 1464, 1481, 1483, 1492, 1505, 1518, 1710, 3001, 3016, 3028, 3039, 3053, 3055, 3060, 3072, 3113, 3119, 3136, 3494, 3678
Zero-point energy: 122.5 kcal/mol
Entropy at 298.15 K (vibrations below 60 cm^-1 counted as 60): 402.6 J/(mol K)
Rotational constants (GHz): 4.858, 0.721, 0.670